# Computed bond strengths (gas phase, 298.15 K, some bonds left out, ±2 kJ/mol)

## C#Cc1nncs1

bond: radicals formed | bond dissociation enthalpy (kJ/mol)
- C-C: [C]#C + [c]1nncs1 | 579
- C-H: C#Cc1nn[c]s1 + hydrogen atom, [H] | 475

## C#Cc1nnncc1[N+](=O)[O-]

- C-C: [C]#C + O=[N+]([O-])c1[c]nnnc1 | 550
- C-H: [C]#Cc1nnncc1[N+](=O)[O-] + hydrogen atom, [H] | 564
- C-H: C#Cc1nnn[c]c1[N+](=O)[O-] + hydrogen atom, [H] | 461
- C-N: C#Cc1[c]cnnn1 + O=[N+][O-] | 261

## C#Cc1nnnn1CO

- C-C: [C]#C + OCn1[c]nnn1 | 611
- C-N: C#CC1=NN=N[N]1 + [CH2]O | 389
- C-O: C#Cc1nnnn1[CH2] + hydroxyl radical, [OH] | 383
- C-H: [C]#Cc1nnnn1CO + hydrogen atom, [H] | 564
- C-H: C#Cc1nnnn1[CH]O + hydrogen atom, [H] | 400
- O-H: C#Cc1nnnn1C[O] + hydrogen atom, [H] | 451